Bond strengths (calculated, isolated molecules, 298.15 K, from a machine-learned potential, ±0.5 kcal/mol):

CC(=O)N1CCN(N)CC1

bond: radicals formed | bond dissociation enthalpy (kcal/mol)
C-H: [CH2]C(=O)N1CCN(N)CC1 + hydrogen atom, [H] | 99.2
C-H: CC(=O)N1[CH]CN(N)CC1 + hydrogen atom, [H] | 94.8
C-H: CC(=O)N1C[CH]N(N)CC1 + hydrogen atom, [H] | 93.7
C-N: acetyl radical, C[C]=O + NN1CC[N]CC1 | 91.6
C-C: methyl radical, [CH3] + NN1CCN([C]=O)CC1 | 86.3
N-H: CC(=O)N1CCN([NH])CC1 + hydrogen atom, [H] | 82.3
N-N: CC(=O)N1CC[N]CC1 + amino radical, [NH2] | 64.5

CC(=O)N1CCN(O)CC1

C-H: [CH2]C(=O)N1CCN(O)CC1 + hydrogen atom, [H] | 99.2
C-H: CC(=O)N1C[CH]N(O)CC1 + hydrogen atom, [H] | 96.2
C-H: CC(=O)N1[CH]CN(O)CC1 + hydrogen atom, [H] | 93.0
C-N: acetyl radical, C[C]=O + ON1CC[N]CC1 | 90.8
C-C: methyl radical, [CH3] + O=[C]N1CCN(O)CC1 | 86.3
O-H: CC(=O)N1CCN([O])CC1 + hydrogen atom, [H] | 75.7
N-O: CC(=O)N1CC[N]CC1 + hydroxyl radical, [OH] | 63.3

CC(=O)N1CCN(S(C)(=O)=O)CC1

C-H: [CH2]S(=O)(=O)N1CCN(C(C)=O)CC1 + hydrogen atom, [H] | 103.6
C-H: [CH2]C(=O)N1CCN(S(C)(=O)=O)CC1 + hydrogen atom, [H] | 99.3
C-H: CC(=O)N1C[CH]N(S(C)(=O)=O)CC1 + hydrogen atom, [H] | 97.2
C-H: CC(=O)N1[CH]CN(S(C)(=O)=O)CC1 + hydrogen atom, [H] | 94.6
C-N: acetyl radical, C[C]=O + CS(=O)(=O)N1CC[N]CC1 | 91.5
C-C: methyl radical, [CH3] + CS(=O)(=O)N1CCN([C]=O)CC1 | 86.5
C-S: CC(=O)N1CCN([S](=O)=O)CC1 + methyl radical, [CH3] | 74.1
N-S: CC(=O)N1CC[N]CC1 + C[S](=O)=O | 72.0